Enthalpies of homolysis (calculated, gas phase, 298.15 K, from a machine-learned potential, ±0.5 kcal/mol)

NS(=O)(=O)C1CCCS1

bond: radicals formed | enthalpy of homolysis (kcal/mol)
- N-S: amino radical, [NH2] + O=[S](=O)C1CCCS1 | 77.7
- C-S: N[S](=O)=O + [CH]1CCCS1 | 67.1
- N-H: [NH]S(=O)(=O)C1CCCS1 + hydrogen atom, [H] | 107.3
- C-H: NS(=O)(=O)[C]1CCCS1 + hydrogen atom, [H] | 90.9
- C-H: NS(=O)(=O)C1[CH]CCS1 + hydrogen atom, [H] | 98.8
- C-H: NS(=O)(=O)C1C[CH]CS1 + hydrogen atom, [H] | 98.3
- C-H: NS(=O)(=O)C1CC[CH]S1 + hydrogen atom, [H] | 93.2

NS(=O)(=O)C1CCN1

- N-S: amino radical, [NH2] + O=[S](=O)C1CCN1 | 74.7
- C-S: N[S](=O)=O + [CH]1CCN1 | 72.7
- N-H: [NH]S(=O)(=O)C1CCN1 + hydrogen atom, [H] | 107.6
- C-H: NS(=O)(=O)[C]1CCN1 + hydrogen atom, [H] | 93.0
- C-H: NS(=O)(=O)C1[CH]CN1 + hydrogen atom, [H] | 101.3
- C-H: NS(=O)(=O)C1C[CH]N1 + hydrogen atom, [H] | 95.5
- N-H: NS(=O)(=O)C1CC[N]1 + hydrogen atom, [H] | 95.9

NS(=O)(=O)C1CCO1

- N-S: amino radical, [NH2] + O=[S](=O)C1CCO1 | 77.0
- C-S: N[S](=O)=O + [CH]1CCO1 | 71.8
- N-H: [NH]S(=O)(=O)C1CCO1 + hydrogen atom, [H] | 107.9
- C-H: NS(=O)(=O)[C]1CCO1 + hydrogen atom, [H] | 96.8
- C-H: NS(=O)(=O)C1[CH]CO1 + hydrogen atom, [H] | 102.4
- C-H: NS(=O)(=O)C1C[CH]O1 + hydrogen atom, [H] | 98.7

NS(=O)(=O)C1CCSC1

- N-S: amino radical, [NH2] + O=[S](=O)C1CCSC1 | 77.4
- C-S: N[S](=O)=O + [CH]1CCSC1 | 73.1
- N-H: [NH]S(=O)(=O)C1CCSC1 + hydrogen atom, [H] | 106.4
- C-H: NS(=O)(=O)[C]1CCSC1 + hydrogen atom, [H] | 97.4
- C-H: NS(=O)(=O)C1[CH]CSC1 + hydrogen atom, [H] | 98.3
- C-H: NS(=O)(=O)C1C[CH]SC1 + hydrogen atom, [H] | 91.5
- C-H: NS(=O)(=O)C1[CH]SCC1 + hydrogen atom, [H] | 88.8